Enthalpies of homolysis (calculated, isolated molecules, 298.15 K, machine-learned potential, ±2 kJ/mol)

**C#CCNC(=O)NCC(C)=O**

bond	radicals formed	enthalpy of homolysis (kJ/mol)
C-C	[C]#C + [CH2]NC(=O)NCC(C)=O	487
C-N	C#C[CH2] + CC(=O)CNC([NH])=O	326
C-N	C#CC[NH] + CC(=O)CN[C]=O	396
C-N	C#CCN[C]=O + CC(=O)C[NH]	399
C-N	C#CCNC([NH])=O + [CH2]C(C)=O	363
C-C	C#CCNC(=O)N[CH2] + C[C]=O (acetyl radical)	330
C-C	C#CCNC(=O)NC[C]=O + [CH3] (methyl radical)	367
C-H	[C]#CCNC(=O)NCC(C)=O + [H] (hydrogen atom)	556
C-H	C#C[CH]NC(=O)NCC(C)=O + [H] (hydrogen atom)	343
N-H	C#CC[N]C(=O)NCC(C)=O + [H] (hydrogen atom)	430
N-H	C#CCNC(=O)[N]CC(C)=O + [H] (hydrogen atom)	438
C-H	C#CCNC(=O)N[CH]C(C)=O + [H] (hydrogen atom)	336
C-H	C#CCNC(=O)NCC([CH2])=O + [H] (hydrogen atom)	403

**C#CCNC(=O)NCF**

bond	radicals formed	enthalpy of homolysis (kJ/mol)
C-C	[C]#C + [CH2]NC(=O)NCF	490
C-N	C#C[CH2] + [NH]C(=O)NCF	330
C-N	C#CC[NH] + O=[C]NCF	400
C-N	C#CCN[C]=O + [NH]CF	394
C-N	C#CCNC([NH])=O + [CH2]F	406
C-F	C#CCNC(=O)N[CH2] + [F] (fluorine atom)	462
C-H	[C]#CCNC(=O)NCF + [H] (hydrogen atom)	559
C-H	C#C[CH]NC(=O)NCF + [H] (hydrogen atom)	347
N-H	C#CC[N]C(=O)NCF + [H] (hydrogen atom)	440
N-H	C#CCNC(=O)[N]CF + [H] (hydrogen atom)	438
C-H	C#CCNC(=O)N[CH]F + [H] (hydrogen atom)	414

**C#CCNC(=O)NCOC**

bond	radicals formed	enthalpy of homolysis (kJ/mol)
C-C	[C]#C + [CH2]NC(=O)NCOC	488
C-N	C#C[CH2] + COCNC([NH])=O	329
C-N	C#CC[NH] + COCN[C]=O	397
C-N	C#CCN[C]=O + COC[NH]	401
C-N	C#CCNC([NH])=O + [CH2]OC	386
C-O	C#CCNC(=O)N[CH2] + C[O] (methoxy radical)	351
C-O	C#CCNC(=O)NC[O] + [CH3] (methyl radical)	356
C-H	[C]#CCNC(=O)NCOC + [H] (hydrogen atom)	557
C-H	C#C[CH]NC(=O)NCOC + [H] (hydrogen atom)	344
N-H	C#CC[N]C(=O)NCOC + [H] (hydrogen atom)	433
N-H	C#CCNC(=O)[N]COC + [H] (hydrogen atom)	438
C-H	C#CCNC(=O)N[CH]OC + [H] (hydrogen atom)	401
C-H	C#CCNC(=O)NCO[CH2] + [H] (hydrogen atom)	408